Computed isomers (gas phase, 298.15 K):

**C7H14OSi (±0.008 eV)**

isomer                     enthalpy above the lowest of these (eV)
C=CO[C@@H](/C=C\[SiH3])CC  0.046
C=CO[C@@H](/C=C/[SiH3])CC  0.000

**C12H11NOS (±0.03 eV)**

isomer                      enthalpy above the lowest of these (eV)
Nc1ccc(C(=S)Cc2ccco2)cc1    0.321
Nc1ccc(CC(=S)c2ccco2)cc1    0.301
O/C(=C\c1ccncc1)Cc1cccs1    0.146
CC(=O)CC(=S)Cc1ccc(C#N)cc1  0.091
CC(=O)CCC(=S)c1ccc(C#N)cc1  0.000

**C11H9N3O2 (±0.03 eV)**

isomer                           enthalpy above the lowest of these (eV)
O=[N+]([O-])c1ccnnc1Cc1ccccc1    4.393
O=[N+]([O-])c1ncc(Cc2ccccc2)cn1  3.524
CC(=O)c1cnccc1/C=N/c1cnco1       1.578
NC(=O)c1nccc(Oc2ccccc2)n1        0.168
NC(=O)c1ccnc(Oc2ccccc2)n1        0.000

**C15H25NO (±0.03 eV)**

isomer                                                        enthalpy above the lowest of these (eV)
O[C@@H]([C@@H]1CCC[C@@H]2CCNC[C@H]21)[C@H]1[C@@H]2CC[C@@H]21  1.033
C(=N\[C@@]12CCCCC[C@@H]1OC2)/C1CCCCC1                         0.099
O[C@@H]([C@@H]1CCNC1)[C@@H]1CC[C@H]2[C@H]1CC[C@H]1C[C@H]12    0.052
C1C[C@@H]2CC[C@@H]2[C@@H](O[C@H]2CC[C@@H]3CCN[C@@H]32)C1      0.000

**C8H14O (±0.008 eV)**

isomer           enthalpy above the lowest of these (eV)
CC/C=C\CCC(C)=O  0.038
CC/C=C/CCC(C)=O  0.000

**C10H11NO3S (±0.011 eV)**

isomer                                  enthalpy above the lowest of these (eV)
CS(=O)(=O)[C@@H]1NC(=O)[C@@H]1c1ccccc1  0.026
CS(=O)(=O)[C@@H]1NC(=O)[C@H]1c1ccccc1   0.000